## Vibrations (calculated, gas phase, harmonic)

### CC(=O)[C@@H](NO)N(c1nc(Cl)no1)C(F)(F)NCC(=O)O, C8H10ClF2N5O5

Vibrational wavenumbers, cm⁻¹: 29, 38, 46, 63, 73, 88, 96, 102, 118, 136, 143, 153, 186, 203, 233, 237, 290, 294, 318, 346, 357, 372, 403, 433, 455, 467, 499, 503, 515, 557, 563, 617, 634, 642, 657, 671, 685, 730, 765, 811, 853, 889, 899, 912, 931, 995, 1006, 1008, 1028, 1060, 1084, 1118, 1143, 1148, 1168, 1204, 1215, 1246, 1266, 1313, 1322, 1325, 1346, 1380, 1406, 1414, 1422, 1442, 1471, 1477, 1486, 1496, 1537, 1549, 1646, 1787, 1835, 3050, 3054, 3062, 3128, 3136, 3170, 3491, 3524, 3747, 3788
Zero-point energy: 135.1 kcal/mol
Entropy at 298.15 K (vibrations below 60 cm^-1 counted as 60): 619.2 J/(mol K)
Rotational constants (GHz): 0.386, 0.241, 0.206

### COC(=O)[C@@H]1c2nc(C(F)(F)F)sc2CN[C@]1(S)[C@H](S)CO, C11H13F3N2O3S3

Vibrational wavenumbers, cm⁻¹: 15, 29, 44, 57, 76, 91, 96, 105, 120, 139, 153, 164, 184, 198, 202, 234, 244, 257, 268, 273, 285, 297, 315, 327, 347, 368, 381, 414, 431, 449, 452, 510, 524, 551, 575, 631, 640, 677, 683, 717, 720, 759, 770, 787, 825, 855, 884, 899, 941, 958, 993, 1013, 1027, 1052, 1067, 1094, 1099, 1121, 1144, 1176, 1184, 1192, 1210, 1212, 1220, 1222, 1239, 1250, 1284, 1305, 1321, 1334, 1363, 1370, 1389, 1393, 1424, 1479, 1482, 1497, 1505, 1512, 1517, 1524, 1579, 1767, 2679, 2698, 3013, 3049, 3069, 3079, 3103, 3119, 3131, 3154, 3190, 3479, 3783
Zero-point energy: 154.4 kcal/mol
Entropy at 298.15 K (vibrations below 60 cm^-1 counted as 60): 655.4 J/(mol K)
Rotational constants (GHz): 0.415, 0.135, 0.119

### COCOC(=O)/C=C/[SiH3], C5H10O3Si

Vibrational wavenumbers, cm⁻¹: 32, 80, 93, 105, 130, 149, 173, 210, 229, 317, 414, 451, 548, 586, 644, 696, 730, 825, 874, 880, 943, 957, 964, 970, 1006, 1029, 1131, 1184, 1202, 1223, 1256, 1305, 1322, 1350, 1446, 1482, 1499, 1514, 1520, 1641, 1778, 2257, 2259, 2265, 3030, 3073, 3101, 3156, 3156, 3168, 3182
Zero-point energy: 90.8 kcal/mol
Entropy at 298.15 K (vibrations below 60 cm^-1 counted as 60): 438.9 J/(mol K)
Rotational constants (GHz): 3.234, 0.538, 0.511

### COCOC(=O)/C=C\[SiH3], C5H10O3Si

Vibrational wavenumbers, cm⁻¹: 39, 55, 92, 122, 145, 203, 255, 274, 306, 351, 412, 464, 570, 607, 653, 678, 720, 786, 842, 927, 932, 964, 965, 977, 993, 1017, 1134, 1169, 1181, 1195, 1253, 1268, 1350, 1392, 1448, 1482, 1499, 1515, 1522, 1638, 1759, 2228, 2271, 2279, 3031, 3073, 3102, 3147, 3157, 3170, 3193
Zero-point energy: 91.2 kcal/mol
Entropy at 298.15 K (vibrations below 60 cm^-1 counted as 60): 427.3 J/(mol K)
Rotational constants (GHz): 3.101, 0.675, 0.611